**Computed conformers (gas phase, atoms numbered as in the SMILES, hydrogens last, ±0.1 kcal/mol)**

**COC(=O)C/C=C\c1cccs1**

{"conformer": "1", "shape": "C1-O2-C3-O4 -2°; O2-C3-C5-C6 -78°; C3-C5-C6-C7 -101°; C6-C7-C8-C9 34°", "energy_above_the_lowest_kcal_per_mol": 0.00}
{"conformer": "2", "shape": "C1-O2-C3-O4 -1°; O2-C3-C5-C6 171°; C3-C5-C6-C7 -158°; C6-C7-C8-C9 -23°", "energy_above_the_lowest_kcal_per_mol": 0.65}
{"conformer": "3", "shape": "C1-O2-C3-O4 2°; O2-C3-C5-C6 -153°; C3-C5-C6-C7 100°; C6-C7-C8-C9 -31°", "energy_above_the_lowest_kcal_per_mol": 1.36}

**ON[C@H]1CC[C@H]2CCN[C@@H]3CCCCS[C@@H]3[C@@H]2CC1**

{"conformer": "1", "shape": "H20-O1-N2-C3 125°; O1-N2-C3-C4 166°", "energy_above_the_lowest_kcal_per_mol": 0.00}
{"conformer": "2", "shape": "H20-O1-N2-C3 123°; O1-N2-C3-C4 55°", "energy_above_the_lowest_kcal_per_mol": 0.45}
{"conformer": "3", "shape": "H20-O1-N2-C3 124°; O1-N2-C3-C4 169°", "energy_above_the_lowest_kcal_per_mol": 0.94}
{"conformer": "4", "shape": "H20-O1-N2-C3 125°; O1-N2-C3-C4 -68°", "energy_above_the_lowest_kcal_per_mol": 1.16}
{"conformer": "5", "shape": "H20-O1-N2-C3 124°; O1-N2-C3-C4 -69°", "energy_above_the_lowest_kcal_per_mol": 1.90}

**CC(=O)OCCC1CC1**

{"conformer": "1", "shape": "C1-C2-O4-C5 179°; C2-O4-C5-C6 -82°; O4-C5-C6-C7 -178°; C5-C6-C7-C8 -81°", "energy_above_the_lowest_kcal_per_mol": 0.00}
{"conformer": "2", "shape": "C1-C2-O4-C5 180°; C2-O4-C5-C6 -178°; O4-C5-C6-C7 63°; C5-C6-C7-C8 153°", "energy_above_the_lowest_kcal_per_mol": 0.06}
{"conformer": "3", "shape": "C1-C2-O4-C5 -179°; C2-O4-C5-C6 83°; O4-C5-C6-C7 178°; C5-C6-C7-C8 -83°", "energy_above_the_lowest_kcal_per_mol": 0.18}
{"conformer": "4", "shape": "C1-C2-O4-C5 179°; C2-O4-C5-C6 -83°; O4-C5-C6-C7 -61°; C5-C6-C7-C8 -83°", "energy_above_the_lowest_kcal_per_mol": 0.25}
{"conformer": "5", "shape": "C1-C2-O4-C5 180°; C2-O4-C5-C6 -178°; O4-C5-C6-C7 180°; C5-C6-C7-C8 83°", "energy_above_the_lowest_kcal_per_mol": 0.27}

**C[S@](=O)CC(=S)CN**

{"conformer": "1", "shape": "C1-S2-C4-C5 55°; S2-C4-C5-S6 -107°; C4-C5-C7-N8 27°; C5-C7-N8-H16 -87°; hydrogen bond N8-H···O3 2.17 Å", "energy_above_the_lowest_kcal_per_mol": 0.00}
{"conformer": "2", "shape": "C1-S2-C4-C5 51°; S2-C4-C5-S6 -110°; C4-C5-C7-N8 33°; C5-C7-N8-H16 55°; hydrogen bond N8-H···O3 2.23 Å", "energy_above_the_lowest_kcal_per_mol": 1.26}
{"conformer": "3", "shape": "C1-S2-C4-C5 62°; S2-C4-C5-S6 -100°; C4-C5-C7-N8 53°; C5-C7-N8-H16 -156°", "energy_above_the_lowest_kcal_per_mol": 1.32}
{"conformer": "4", "shape": "C1-S2-C4-C5 174°; S2-C4-C5-S6 102°; C4-C5-C7-N8 -23°; C5-C7-N8-H16 83°; hydrogen bond N8-H···O3 2.16 Å", "energy_above_the_lowest_kcal_per_mol": 1.40}
{"conformer": "5", "shape": "C1-S2-C4-C5 -174°; S2-C4-C5-S6 86°; C4-C5-C7-N8 83°; C5-C7-N8-H16 -59°; hydrogen bond N8-H···O3 2.10 Å", "energy_above_the_lowest_kcal_per_mol": 2.54}

**CC(=O)Oc1cccc2cc([N+](=O)[O-])[nH]c12**

{"conformer": "1", "shape": "C1-C2-O4-C5 -180°; C2-O4-C5-C6 -54°; C10-C11-N12-O13 -180°", "energy_above_the_lowest_kcal_per_mol": 0.00}
{"conformer": "2", "shape": "C1-C2-O4-C5 -179°; C2-O4-C5-C6 177°; C10-C11-N12-O13 -179°; hydrogen bond N15-H···O3 1.87 Å", "energy_above_the_lowest_kcal_per_mol": 0.62}
{"conformer": "3", "shape": "C1-C2-O4-C5 0°; C2-O4-C5-C6 -88°; C10-C11-N12-O13 1°", "energy_above_the_lowest_kcal_per_mol": 3.59}

**CC(=O)/C=C(/O)OC(C)=O**

{"conformer": "1", "shape": "C1-C2-C4-C5 176°; C4-C5-O6-H15 -161°; C4-C5-O7-C8 160°; C5-O7-C8-C9 -179°; hydrogen bond O6-H···O10 1.74 Å", "energy_above_the_lowest_kcal_per_mol": 0.00}
{"conformer": "2", "shape": "C1-C2-C4-C5 178°; C4-C5-O6-H15 -174°; C4-C5-O7-C8 175°; C5-O7-C8-C9 179°; hydrogen bond O6-H···O10 1.70 Å", "energy_above_the_lowest_kcal_per_mol": 0.04}
{"conformer": "3", "shape": "C1-C2-C4-C5 1°; C4-C5-O6-H15 151°; C4-C5-O7-C8 -151°; C5-O7-C8-C9 180°; hydrogen bond O6-H···O10 1.80 Å", "energy_above_the_lowest_kcal_per_mol": 0.38}
{"conformer": "4", "shape": "C1-C2-C4-C5 0°; C4-C5-O6-H15 179°; C4-C5-O7-C8 -179°; C5-O7-C8-C9 180°; hydrogen bond O6-H···O10 1.71 Å", "energy_above_the_lowest_kcal_per_mol": 0.61}
{"conformer": "5", "shape": "C1-C2-C4-C5 -5°; C4-C5-O6-H15 -9°; C4-C5-O7-C8 108°; C5-O7-C8-C9 174°", "energy_above_the_lowest_kcal_per_mol": 1.92}